Calculated enthalpies of isomers (isolated molecules, 298.15 K)

C8H13NSi (±0.2 kcal/mol):

isomer: relative enthalpy (kcal/mol)
- C=C[C@@H]([SiH3])N/C=C\C#CC: 0.0
- C=C[C@@H]([SiH3])N/C=C/C#CC: 2.6

C9H11N5O3 (±0.3 kcal/mol):

- CCO/C(=C/c1nnno1)c1nc(CN)co1: 0.4
- CCO/C(=C\c1nnno1)c1nc(CN)co1: 0.0

C10H16FN5O3 (±0.3 kcal/mol):

- O/N=C/C[C@@H]1C[C@](O)(F)CC[C@@H]1OCc1nn[nH]n1: 1.1
- O/N=C/C[C@@H]1C[C@@](O)(F)CC[C@H]1OCc1nn[nH]n1: 0.0
- O/N=C/C[C@@H]1C[C@@](O)(F)CC[C@@H]1OCc1nn[nH]n1: 0.9
- O/N=C\C[C@@H]1C[C@@](O)(F)CC[C@H]1OCc1nn[nH]n1: 0.2

C7H6F3NO2 (±0.2 kcal/mol):

- N#CCC(=O)/C=C\[C@@H](O)C(F)(F)F: 1.0
- N#CCC(=O)/C=C/[C@@H](O)C(F)(F)F: 0.0

C9H8O4 (±0.6 kcal/mol):

- O=C(O)CC(=O)Oc1ccccc1: 14.9
- Cc1c(O)cccc1C(=O)OC=O: 21.9
- COC(=O)c1cccc(C(=O)O)c1: 8.5
- O=C(O)Cc1ccc(C(=O)O)cc1: 0.0
- CC(=O)c1c(O)cccc1C(=O)O: 13.4

C12H13NO4 (±0.3 kcal/mol):

- COc1ccc(CC(=O)/N=C/OC(C)=O)cc1: 2.0
- COc1ccc(CC(=O)/N=C\OC(C)=O)cc1: 0.0